Enthalpies of homolysis (calculated, isolated molecules, 298.15 K, some bonds left out, machine-learned potential, ±0.5 kcal/mol)

**CN(C)c1cnc(C(N)=O)nc1**

bond: radicals formed | enthalpy of homolysis (kcal/mol)
N-H: CN(C)c1cnc(C([NH])=O)nc1 + [H] (hydrogen atom) | 114.9
C-H: CN(C)c1[c]nc(C(N)=O)nc1 + [H] (hydrogen atom) | 103.7
C-N: CN(C)c1cnc([C]=O)nc1 + [NH2] (amino radical) | 102.2
C-C: CN(C)c1cn[c]nc1 + N[C]=O | 98.4
C-N: C[N]C + NC(=O)c1nc[c]cn1 | 97.6
C-H: [CH2]N(C)c1cnc(C(N)=O)nc1 + [H] (hydrogen atom) | 90.8
C-N: [CH3] (methyl radical) + C[N]c1cnc(C(N)=O)nc1 | 72.0

**O=C(O)CSCc1ccccc1**

C-H: O=C(O)CSCc1[c]cccc1 + [H] (hydrogen atom) | 113.0
C-H: O=C(O)CSCc1cc[c]cc1 + [H] (hydrogen atom) | 112.9
C-H: O=C(O)CSCc1c[c]ccc1 + [H] (hydrogen atom) | 112.7
C-O: O=[C]CSCc1ccccc1 + [OH] (hydroxyl radical) | 108.5
C-C: [CH2]SCC(=O)O + [c]1ccccc1 (phenyl radical) | 98.2
C-H: O=C(O)[CH]SCc1ccccc1 + [H] (hydrogen atom) | 87.1
C-H: O=C(O)CS[CH]c1ccccc1 + [H] (hydrogen atom) | 86.0
C-C: O=[C]O + [CH2]SCc1ccccc1 | 85.6
C-S: [CH2]C(=O)O + [S]Cc1ccccc1 | 71.3
C-S: O=C(O)C[S] + [CH2]c1ccccc1 (benzyl radical) | 65.2